# Proton affinities (computed, gas phase, 298.15 K, machine-learned potential, ±0.5 kcal/mol)

## Oc1cccc(F)c1

ion formed: atom | proton affinity (kcal/mol)
[OH2+]c1cccc(F)c1: O | 172.8

## CC(C)(C)CC(=O)C=CCC#N

CC(C)(C)CC(=[OH+])C=CCC#N: O | 203.0
CC(C)(C)CC(=O)C=CCC#[NH+]: N | 196.5

## C#CCCC(N)O

C#CCCC([NH3+])O: N | 220.0

## CSC(O)C(=O)OCF

C[SH+]C(O)C(=O)OCF: S | 194.5
CSC(O)C(=[OH+])OCF: O | 193.6
CSC([OH2+])C(=O)OCF: O | 187.1
CSC(O)C(=O)[OH+]CF: O | 175.5

## CC(=O)NC1COC(C2CC2)C1

CC(=[OH+])NC1COC(C2CC2)C1: O | 225.3

## CN(C)C=C=CS

C[NH+](C)C=C=CS: N | 220.4

## C=C(C)C(O)C=CC=O

C=C(C)C(O)C=CC=[OH+]: O | 206.7

## C#CCCC=N

C#CCCC=[NH2+]: N | 221.2

## CBCCO

CBCC[OH2+]: O | 191.6

## COC1CCC1C

C[OH+]C1CCC1C: O | 197.2

## c1ncc2ccoc2n1

c1nc2occc2c[nH+]1: N | 217.3
c1ncc2ccoc2[nH+]1: N | 210.6